Computed geometry and vibrations (gas phase, Å, at the energy minimum):

O=C(O)C(=O)C(=O)CO, C4H4O5:

Frequencies (harmonic, cm-1): 41, 73, 89, 160, 172, 294, 325, 397, 476, 482, 545, 575, 630, 699, 743, 821, 947, 1040, 1108, 1196, 1212, 1270, 1371, 1408, 1416, 1469, 1775, 1788, 1829, 3055, 3114, 3668, 3814
Zero-point energy: 227 kJ/mol
Entropy at 298.15 K (vibrations below 60 cm^-1 counted as 60): 394.9 J/(mol K)
Rotational constants (GHz): 2.275, 1.427, 1.123

13
O=C(O)C(=O)C(=O)CO
H 2.26 -1.16 -0.71
C -1.46 0.62 0.22
H -0.36 -0.89 -1.66
H 1.63 0.11 -1.76
O -2.57 0.61 0.93
C 1.14 0.32 0.30
H -2.33 0.30 1.82
O 0.30 -1.40 -1.19
O -1.40 0.94 -0.94
O -0.33 -0.18 2.15
O 1.94 1.10 0.75
C 1.39 -0.54 -0.92
C -0.22 0.18 1.00

O=C(O)C(=O)C(=O)Cl, C3HClO4:

Frequencies (harmonic, cm-1): 32, 76, 138, 175, 310, 344, 463, 484, 510, 650, 685, 719, 809, 897, 1131, 1250, 1399, 1782, 1841, 1848, 3700
Zero-point energy: 115 kJ/mol
Entropy at 298.15 K (vibrations below 60 cm^-1 counted as 60): 373.5 J/(mol K)
Rotational constants (GHz): 2.785, 1.196, 1.108

9
O=C(O)C(=O)C(=O)Cl
Cl -0.16 1.87 -1.89
C 0.70 -0.09 0.88
O 0.10 -0.69 -2.36
C -0.47 -0.13 -0.10
C -0.13 0.15 -1.56
O 0.35 -0.35 2.13
H -0.60 -0.52 2.14
O -1.59 -0.39 0.26
O 1.81 0.16 0.50

O=C(O)C(=O)C(=O)O, C3H2O5:

Frequencies (harmonic, cm-1): 63, 95, 253, 331, 350, 386, 440, 615, 617, 699, 720, 779, 806, 852, 1066, 1221, 1275, 1413, 1451, 1782, 1806, 1860, 3510, 3661
Zero-point energy: 156 kJ/mol
Entropy at 298.15 K (vibrations below 60 cm^-1 counted as 60): 353.4 J/(mol K)
Rotational constants (GHz): 3.704, 1.765, 1.195

10
O=C(O)C(=O)C(=O)O
O -1.25 -1.27 0.42
O 0.26 1.77 -0.16
C -1.11 -0.08 0.31
O -2.08 0.79 0.53
H 0.39 -1.80 -0.02
O 2.49 0.24 -0.70
O 1.31 -1.60 -0.28
C 1.47 -0.29 -0.39
H -1.70 1.68 0.38
C 0.22 0.57 -0.09

O=C(O)C(=O)C(=O)S, C3H2O4S:

Frequencies (harmonic, cm-1): 32, 67, 145, 216, 253, 361, 389, 419, 474, 542, 599, 640, 770, 789, 854, 976, 1160, 1222, 1401, 1730, 1787, 1834, 2681, 3749
Zero-point energy: 138 kJ/mol
Entropy at 298.15 K (vibrations below 60 cm^-1 counted as 60): 379.0 J/(mol K)
Rotational constants (GHz): 3.466, 1.104, 0.972

10
O=C(O)C(=O)C(=O)S
C -0.00 0.16 -0.49
C -1.28 0.00 0.35
O -1.20 -0.53 1.43
H 2.70 -0.18 1.19
O 1.47 -1.68 -0.11
H -2.15 1.06 -1.45
C 1.22 -0.53 0.11
O 0.04 0.73 -1.55
O 1.95 0.32 0.85
S -2.76 0.64 -0.34

O=C(O)C(=O)C(=O)c1ccncc1, C8H5NO4:

Frequencies (harmonic, cm-1): 24, 32, 66, 132, 140, 165, 250, 315, 326, 377, 416, 444, 520, 524, 659, 666, 674, 721, 737, 762, 821, 847, 890, 922, 988, 1006, 1010, 1086, 1106, 1120, 1228, 1241, 1257, 1318, 1362, 1401, 1442, 1527, 1610, 1640, 1744, 1766, 1846, 3184, 3188, 3206, 3218, 3698
Zero-point energy: 321 kJ/mol
Entropy at 298.15 K (vibrations below 60 cm^-1 counted as 60): 441.5 J/(mol K)
Rotational constants (GHz): 1.811, 0.467, 0.431

18
O=C(O)C(=O)C(=O)c1ccncc1
O 0.97 2.02 -1.39
H -1.01 0.93 3.17
O -0.12 -0.87 -2.19
H -3.16 -2.12 1.47
C 0.09 -0.21 -1.20
H 3.01 2.09 -1.90
C -0.42 0.50 1.15
O 3.50 1.25 -1.81
C 1.20 0.84 -1.33
O 2.91 -0.83 -1.22
C -0.68 -0.32 0.06
C -1.18 0.31 2.30
N -2.14 -0.60 2.41
C -2.37 -1.38 1.35
H 0.34 1.27 1.12
C 2.63 0.31 -1.46
C -1.68 -1.28 0.16
H -1.89 -1.93 -0.68

O=C(O)C(=O)S, C2H2O3S:

Frequencies (harmonic, cm-1): 99, 242, 369, 401, 467, 476, 544, 717, 740, 790, 892, 1081, 1233, 1407, 1722, 1846, 2679, 3654
Zero-point energy: 116 kJ/mol
Entropy at 298.15 K (vibrations below 60 cm^-1 counted as 60): 324.1 J/(mol K)
Rotational constants (GHz): 5.023, 2.437, 1.641

8
O=C(O)C(=O)S
O 0.68 0.91 -1.34
O -1.35 -0.71 -1.01
C 0.55 0.48 -0.22
C -0.62 -0.49 0.07
S 1.60 0.87 1.11
H -0.95 -0.19 -1.73
H 0.91 0.10 1.97
O -0.83 -0.97 1.15